A relaxed molecule: calculated positions (Å); atoms in the order of the SMILES, hydrogens last

| atom | x (Å) | y (Å) | z (Å) |
| --- | --- | --- | --- |
| F1 | 0.920 | 0.223 | -2.244 |
| C2 | -0.261 | -0.390 | -2.358 |
| F3 | -1.007 | 0.349 | -3.192 |
| F4 | -0.038 | -1.558 | -2.980 |
| C5 | -0.975 | -0.610 | -1.069 |
| C6 | -0.582 | -0.275 | 0.168 |
| C7 | 0.633 | 0.386 | 0.600 |
| C8 | 0.891 | 0.663 | 1.891 |
| S9 | -0.185 | 0.284 | 3.221 |
| H10 | -1.925 | -1.106 | -1.209 |
| H11 | -1.276 | -0.541 | 0.957 |
| H12 | 1.372 | 0.674 | -0.128 |
| H13 | 1.812 | 1.158 | 2.162 |
| H14 | 0.621 | 0.743 | 4.181 |

Bonds of each atom but hydrogen, with their lengths:
F1: C2 1.335
C2: F1 1.335, F3 1.341, F4 1.342, C5 1.490
F3: C2 1.341
F4: C2 1.342
C5: C2 1.490, C6 1.340, H10 1.081
C6: C5 1.340, C7 1.449, H11 1.084
C7: C6 1.449, C8 1.345, H12 1.077
C8: C7 1.345, S9 1.752, H13 1.080
S9: C8 1.752, H14 1.335

Double bonds: C5=C6, C7=C8

SMILES: FC(F)(F)/C=C\C=C/S